## Bond lengths and angles (calculated, isolated molecules, atoms numbered as in the SMILES, hydrogens last)

### COc1cccc(OC(C)=O)c1O

bond: length (Å)
C1-O2: 1.416
O2-C3: 1.365
C3:C4: 1.386
C4:C5: 1.395
C5:C6: 1.385
C6:C7: 1.387
C7-O8: 1.386
O8-C9: 1.367
C9-C10: 1.496
C9=O11: 1.196
C7:C12: 1.384
C12-O13: 1.353
C12:C3: 1.399

angle: value (degrees)
C1-O2-C3: 116.7
O2-C3-C4: 126.0
O2-C3-C12: 113.4
C4-C3-C12: 120.6
C3-C4-C5: 119.4
C4-C5-C6: 120.6
C5-C6-C7: 119.3
C6-C7-O8: 119.9
C6-C7-C12: 121.2
O8-C7-C12: 118.8
C7-O8-C9: 116.0
O8-C9-C10: 109.9
O8-C9-O11: 123.4
C10-C9-O11: 126.6

### COc1cccc(S(C)(=O)=O)c1F

bond: length (Å)
C1-O2: 1.417
O2-C3: 1.350
C3:C4: 1.391
C4:C5: 1.395
C5:C6: 1.384
C6:C7: 1.395
C7-S8: 1.773
S8-C9: 1.764
S8=O10: 1.433
S8=O11: 1.430
C7:C12: 1.383
C12-F13: 1.334
C12:C3: 1.398

angle: value (degrees)
C1-O2-C3: 116.6
O2-C3-C4: 125.9
O2-C3-C12: 115.9
C4-C3-C12: 118.2
C3-C4-C5: 120.4
C4-C5-C6: 120.8
C5-C6-C7: 119.1
C6-C7-S8: 118.8
C6-C7-C12: 119.9
S8-C7-C12: 121.2
C7-S8-C9: 103.7
C7-S8-O10: 106.6
C7-S8-O11: 108.6
C9-S8-O10: 107.9

### CS(=O)(=O)c1c(F)cccc1CO

bond: length (Å)
C1-S2: 1.763
S2=O3: 1.438
S2=O4: 1.428
S2-C5: 1.781
C5:C6: 1.394
C6-F7: 1.339
C6:C8: 1.381
C8:C9: 1.385
C9:C10: 1.389
C10:C11: 1.394
C11-C12: 1.516
C12-O13: 1.413
C11:C5: 1.408

angle: value (degrees)
C1-S2-O3: 106.9
C1-S2-O4: 109.2
C1-S2-C5: 103.7
O3-S2-O4: 118.8
O3-S2-C5: 108.9
O4-S2-C5: 108.2
S2-C5-C6: 116.9
S2-C5-C11: 124.3
C6-C5-C11: 118.7
C5-C6-F7: 119.4
C5-C6-C8: 123.0
F7-C6-C8: 117.5
C6-C8-C9: 118.0
C8-C9-C10: 120.1